**Reaction energies, calculated (isolated molecules, 298.15 K, machine-learned potential, ±0.6 kcal/mol)**

reaction: type | ΔH (kcal/mol) | ΔG (kcal/mol) | log10 K
CCc1cscc1C(C)Cl + Cl (hydrogen chloride) = CCc1cscc1CC + ClCl (chlorine): reverse of the chlorination of a saturated carbon | 30.7 | 29.8 | -21.9
CCc1cscc1CCCl + Cl (hydrogen chloride) = CCc1cscc1CC + ClCl (chlorine): reverse of the chlorination of a saturated carbon | 29.0 | 28.5 | -20.9
CCc1csc([N+](=O)[O-])c1CC + O (water) = CCc1cscc1CC + O[N+](=O)[O-] (nitric acid): reverse of the nitration of the aromatic ring with nitric acid | 27.6 | 25.8 | -18.9
CC (ethane) + CCc1cscc1C = CCc1cscc1CC + C (methane): reverse of the exchange of groups with methane | -2.4 | -1.3 | 1.0
CS(=O)C=CC(Br)(CO)CBr = C=C(C=CS(C)=O)CO + BrBr (bromine): reverse of the addition of bromine to the C=C bond | 25.8 | 13.7 | -10.1
C=C(CO)CC(O)S(C)=O = C=C(C=CS(C)=O)CO + O (water): reverse of the addition of water to the C=C bond | 10.3 | -1.4 | 1.0
C=C(C=CS(C)=O)C(O)Cl + Cl (hydrogen chloride) = C=C(C=CS(C)=O)CO + ClCl (chlorine): reverse of the chlorination of a saturated carbon | 31.3 | 30.5 | -22.4
C=C(C=CS(=O)CCl)CO + Cl (hydrogen chloride) = C=C(C=CS(C)=O)CO + ClCl (chlorine): reverse of the chlorination of a saturated carbon | 24.8 | 24.2 | -17.7
CC(N)OCOC(F)(F)F = CC(=N)OCOC(F)(F)F + [H][H] (hydrogen): reverse of the hydrogenation of the C=N bond | 16.0 | 7.0 | -5.1
CC (ethane) + N=COCOC(F)(F)F = CC(=N)OCOC(F)(F)F + C (methane): reverse of the exchange of groups with methane | -9.2 | -8.6 | 6.3
CC(=N)OC(Cl)OC(F)(F)F + Cl (hydrogen chloride) = CC(=N)OCOC(F)(F)F + ClCl (chlorine): reverse of the chlorination of a saturated carbon | 27.6 | 26.9 | -19.7
N=C(CCl)OCOC(F)(F)F + Cl (hydrogen chloride) = CC(=N)OCOC(F)(F)F + ClCl (chlorine): reverse of the chlorination of a saturated carbon | 25.9 | 24.9 | -18.2
Nc1ccc(NCCl)nn1 + Cl (hydrogen chloride) = CNc1ccc(N)nn1 + ClCl (chlorine): reverse of the chlorination of a saturated carbon | 32.0 | 31.4 | -23.0
CNc1nnc(N)cc1Cl + Cl (hydrogen chloride) = CNc1ccc(N)nn1 + ClCl (chlorine): reverse of the chlorination of the aromatic ring | 29.8 | 29.4 | -21.5
CNc1cc([N+](=O)[O-])c(N)nn1 + O (water) = CNc1ccc(N)nn1 + O[N+](=O)[O-] (nitric acid): reverse of the nitration of the aromatic ring with nitric acid | 28.3 | 26.8 | -19.7
CNc1cc(Cl)c(N)nn1 + Cl (hydrogen chloride) = CNc1ccc(N)nn1 + ClCl (chlorine): reverse of the chlorination of the aromatic ring | 29.5 | 28.9 | -21.2
CC(C)(O)C(Cl)C(F)(F)F + Cl (hydrogen chloride) = CC(C)(O)CC(F)(F)F + ClCl (chlorine): reverse of the chlorination of a saturated carbon | 24.1 | 23.2 | -17.0
CC(C)=CC(F)(F)F + O (water) = CC(C)(O)CC(F)(F)F: reverse of the loss of water | -13.4 | -1.0 | 0.7
CC(O)(CCl)CC(F)(F)F + Cl (hydrogen chloride) = CC(C)(O)CC(F)(F)F + ClCl (chlorine): reverse of the chlorination of a saturated carbon | 27.5 | 26.8 | -19.7
C=C(C)CC(F)(F)F + O (water) = CC(C)(O)CC(F)(F)F: reverse of the loss of water | -12.8 | -0.8 | 0.6
CN(CCl)CS(=O)(=O)NCCN + Cl (hydrogen chloride) = CN(C)CS(=O)(=O)NCCN + ClCl (chlorine): reverse of the chlorination of a saturated carbon | 31.8 | 31.6 | -23.1
CCNS(=O)(=O)CN(C)C + CN (methylamine) = CN(C)CS(=O)(=O)NCCN + C (methane): reverse of the exchange of groups with methane | -6.1 | -3.7 | 2.7
CN(C)CS(=O)(=O)NCC(N)Cl + Cl (hydrogen chloride) = CN(C)CS(=O)(=O)NCCN + ClCl (chlorine): reverse of the chlorination of a saturated carbon | 33.8 | 32.6 | -23.9
CCN (ethylamine) + CNS(=O)(=O)CN(C)C = CN(C)CS(=O)(=O)NCCN + C (methane): reverse of the exchange of groups with methane | -6.3 | -3.7 | 2.7
Cc1cc2ccc(CCBr)cc2o1 = C=Cc1ccc2cc(C)oc2c1 + Br (hydrogen bromide): reverse of the addition of hydrogen bromide to the C=C bond | 15.1 | 4.5 | -3.3
C=Cc1ccc2cc(CCl)oc2c1 + Cl (hydrogen chloride) = C=Cc1ccc2cc(C)oc2c1 + ClCl (chlorine): reverse of the chlorination of a saturated carbon | 25.0 | 24.5 | -18.0
Cc1cc2ccc(C3CC=CCC3)cc2o1 = C=Cc1ccc2cc(C)oc2c1 + C=CC=C (1,3-butadiene): reverse of the Diels-Alder reaction with 1,3-butadiene | 37.2 | 22.2 | -16.3
C=Cc1ccc2cc(C)oc2c1[N+](=O)[O-] + O (water) = C=Cc1ccc2cc(C)oc2c1 + O[N+](=O)[O-] (nitric acid): reverse of the nitration of the aromatic ring with nitric acid | 23.1 | 21.9 | -16.0
C=CC(Cl)C(=O)C=CCCO + Cl (hydrogen chloride) = C=CCC(=O)C=CCCO + ClCl (chlorine): reverse of the chlorination of a saturated carbon | 27.0 | 27.2 | -19.9
O=C(C=CCCO)CC(Br)CBr = C=CCC(=O)C=CCCO + BrBr (bromine): reverse of the addition of bromine to the C=C bond | 28.8 | 17.8 | -13.0
CCCC(=O)C=CCCO = C=CCC(=O)C=CCCO + [H][H] (hydrogen): reverse of the hydrogenation of the C=C bond | 31.0 | 22.0 | -16.2
C=CCC(=O)CC(Cl)CCO = C=CCC(=O)C=CCCO + Cl (hydrogen chloride): reverse of the addition of hydrogen chloride to the C=C bond | 15.2 | 3.9 | -2.9